Computed bond dissociation enthalpies (gas phase, 298.15 K)

**CC(=O)Oc1cnc(S(C)(=O)=O)cn1 (±0.6 kcal/mol)**

| bond | radicals formed | bond dissociation enthalpy (kcal/mol) |
| --- | --- | --- |
| C-H | CC(=O)Oc1cnc(S(C)(=O)=O)[c]n1 + [H] | 111.1 |
| C-H | CC(=O)Oc1[c]nc(S(C)(=O)=O)cn1 + [H] | 109.2 |
| C-H | [CH2]S(=O)(=O)c1cnc(OC(C)=O)cn1 + [H] | 104.8 |
| C-H | [CH2]C(=O)Oc1cnc(S(C)(=O)=O)cn1 + [H] | 98.6 |
| C-O | CC([O])=O + CS(=O)(=O)c1cn[c]cn1 | 98.4 |
| C-C | [CH3] + CS(=O)(=O)c1cnc(O[C]=O)cn1 | 95.3 |
| C-O | C[C]=O + CS(=O)(=O)c1cnc([O])cn1 | 81.7 |
| C-S | CC(=O)Oc1cn[c]cn1 + C[S](=O)=O | 76.3 |
| C-S | CC(=O)Oc1cnc([S](=O)=O)cn1 + [CH3] | 73.4 |

**CCCP(CCOC1CCc2c(Cl)ccnc21)c1ccccc1 (±0.8 kcal/mol)**

| bond | radicals formed | bond dissociation enthalpy (kcal/mol) |
| --- | --- | --- |
| C-H | CCCP(CCOC1CCc2c(Cl)[c]cnc21)c1ccccc1 + [H] | 115.0 |
| C-H | CCCP(CCOC1CCc2c(Cl)ccnc21)c1cc[c]cc1 + [H] | 112.6 |
| C-H | CCCP(CCOC1CCc2c(Cl)ccnc21)c1c[c]ccc1 + [H] | 112.4 |
| C-H | CCCP(CCOC1CCc2c(Cl)ccnc21)c1[c]cccc1 + [H] | 112.2 |
| C-H | CCCP(CCOC1CCc2c(Cl)c[c]nc21)c1ccccc1 + [H] | 108.3 |
| C-H | [CH2]CCP(CCOC1CCc2c(Cl)ccnc21)c1ccccc1 + [H] | 101.6 |
| C-H | CCCP(CCOC1[CH]Cc2c(Cl)ccnc21)c1ccccc1 + [H] | 97.7 |
| C-H | C[CH]CP(CCOC1CCc2c(Cl)ccnc21)c1ccccc1 + [H] | 97.5 |
| C-Cl | CCCP(CCOC1CCc2[c]ccnc21)c1ccccc1 + [Cl] | 96.9 |
| C-H | CCCP([CH]COC1CCc2c(Cl)ccnc21)c1ccccc1 + [H] | 95.9 |
| C-H | CC[CH]P(CCOC1CCc2c(Cl)ccnc21)c1ccccc1 + [H] | 93.6 |
| C-H | CCCP(C[CH]OC1CCc2c(Cl)ccnc21)c1ccccc1 + [H] | 91.5 |
| C-C | [CH3] + [CH2]CP(CCOC1CCc2c(Cl)ccnc21)c1ccccc1 | 88.4 |
| C-O | [CH2]CP(CCC)c1ccccc1 + [O]C1CCc2c(Cl)ccnc21 | 88.0 |
| C-H | CCCP(CCOC1C[CH]c2c(Cl)ccnc21)c1ccccc1 + [H] | 86.8 |
| C-P | CCC[P]CCOC1CCc2c(Cl)ccnc21 + [c]1ccccc1 | 86.0 |
| C-C | [CH2]C + [CH2]P(CCOC1CCc2c(Cl)ccnc21)c1ccccc1 | 84.1 |
| C-C | [CH2]P(CCC)c1ccccc1 + [CH2]OC1CCc2c(Cl)ccnc21 | 83.0 |
| C-H | CCCP(CCO[C]1CCc2c(Cl)ccnc21)c1ccccc1 + [H] | 81.5 |
| C-O | CCCP(CC[O])c1ccccc1 + Clc1ccnc2c1CC[CH]2 | 75.7 |
| C-P | CCC[P]c1ccccc1 + [CH2]COC1CCc2c(Cl)ccnc21 | 71.7 |
| C-P | [CH2]CC + Clc1ccnc2c1CCC2OCC[P]c1ccccc1 | 68.7 |

**O=C(CC1CC1)c1cccc(CO)c1 (±0.6 kcal/mol)**

| bond | radicals formed | bond dissociation enthalpy (kcal/mol) |
| --- | --- | --- |
| C-H | O=C(CC1CC1)c1cc[c]c(CO)c1 + [H] | 112.7 |
| C-H | O=C(CC1CC1)c1c[c]cc(CO)c1 + [H] | 112.4 |
| C-H | O=C(CC1CC1)c1[c]c(CO)ccc1 + [H] | 112.1 |
| C-H | O=C(CC1CC1)c1[c]ccc(CO)c1 + [H] | 111.8 |
| C-H | O=C(CC1[CH]C1)c1cccc(CO)c1 + [H] | 108.5 |
| C-H | O=C(C[C]1CC1)c1cccc(CO)c1 + [H] | 106.3 |
| O-H | [O]Cc1cccc(C(=O)CC2CC2)c1 + [H] | 104.8 |
| C-C | O=C(CC1CC1)c1c[c]ccc1 + [CH2]O | 98.9 |
| C-C | O=[C]CC1CC1 + OCc1c[c]ccc1 | 97.4 |
| C-C | [CH2]C(=O)c1cccc(CO)c1 + [CH]1CC1 | 92.5 |
| C-H | O=C([CH]C1CC1)c1cccc(CO)c1 + [H] | 87.5 |
| C-H | O=C(CC1CC1)c1cccc([CH]O)c1 + [H] | 82.8 |
| C-O | [CH2]c1cccc(C(=O)CC2CC2)c1 + [OH] | 81.4 |
| C-C | O=[C]c1cccc(CO)c1 + [CH2]C1CC1 | 80.8 |

**C=CCC(=O)c1cccc(C(C)=O)c1 (±0.6 kcal/mol)**

| bond | radicals formed | bond dissociation enthalpy (kcal/mol) |
| --- | --- | --- |
| C-H | C=CCC(=O)c1c[c]cc(C(C)=O)c1 + [H] | 112.9 |
| C-H | C=CCC(=O)c1cc[c]c(C(C)=O)c1 + [H] | 112.0 |
| C-H | C=CCC(=O)c1[c]ccc(C(C)=O)c1 + [H] | 111.8 |
| C-H | [CH]=CCC(=O)c1cccc(C(C)=O)c1 + [H] | 111.0 |
| C-H | C=CCC(=O)c1[c]c(C(C)=O)ccc1 + [H] | 110.9 |
| C-H | C=[C]CC(=O)c1cccc(C(C)=O)c1 + [H] | 107.8 |
| C-C | C=CCC(=O)c1c[c]ccc1 + C[C]=O | 97.8 |
| C-C | C=CC[C]=O + CC(=O)c1c[c]ccc1 | 97.7 |
| C-H | [CH2]C(=O)c1cccc(C(=O)CC=C)c1 + [H] | 96.5 |
| C-C | [CH]=C + [CH2]C(=O)c1cccc(C(C)=O)c1 | 94.2 |
| C-C | C=CCC(=O)c1cccc([C]=O)c1 + [CH3] | 85.5 |
| C-H | C=C[CH]C(=O)c1cccc(C(C)=O)c1 + [H] | 80.9 |
| C-C | [CH2]C=C + CC(=O)c1cccc([C]=O)c1 | 69.3 |

**FC1C=N1 (±0.4 kcal/mol)**

| bond | radicals formed | bond dissociation enthalpy (kcal/mol) |
| --- | --- | --- |
| C-F | [F] + [CH]1C=N1 | 120.5 |
| C-H | F[C]1C=N1 + [H] | 108.0 |
| C-H | FC1[C]=N1 + [H] | 100.8 |

**N#CCC(=S)CN (±0.4 kcal/mol)**

| bond | radicals formed | bond dissociation enthalpy (kcal/mol) |
| --- | --- | --- |
| N-H | N#CCC(=S)C[NH] + [H] | 100.4 |
| C-C | [C]#N + [CH2]C(=S)CN | 100.2 |
| C-H | N#C[CH]C(=S)CN + [H] | 80.3 |
| C-C | N#CC[C]=S + [CH2]N | 79.9 |
| C-C | [CH2]C#N + NC[C]=S | 74.4 |
| C-N | [CH2]C(=S)CC#N + [NH2] | 66.9 |
| C-H | N#CCC(=S)[CH]N + [H] | 66.1 |

**CCC1CC1N=Cc1cccc(C(C)(C)C)c1OC(F)(F)F (±0.7 kcal/mol)**

| bond | radicals formed | bond dissociation enthalpy (kcal/mol) |
| --- | --- | --- |
| C-F | CCC1CC1N=Cc1cccc(C(C)(C)C)c1O[C](F)F + [F] | 125.6 |
| C-H | CCC1CC1N=Cc1[c]ccc(C(C)(C)C)c1OC(F)(F)F + [H] | 115.2 |
| C-H | CCC1CC1N=Cc1c[c]cc(C(C)(C)C)c1OC(F)(F)F + [H] | 113.2 |
| C-H | CCC1CC1N=Cc1cc[c]c(C(C)(C)C)c1OC(F)(F)F + [H] | 111.0 |
| C-H | CCC1[CH]C1N=Cc1cccc(C(C)(C)C)c1OC(F)(F)F + [H] | 108.7 |
| C-H | CC[C]1CC1N=Cc1cccc(C(C)(C)C)c1OC(F)(F)F + [H] | 105.8 |
| C-C | [CH]=NC1CC1CC + CC(C)(C)c1ccc[c]c1OC(F)(F)F | 104.4 |
| C-O | CCC1CC1N=Cc1[c]c(C(C)(C)C)ccc1 + [O]C(F)(F)F | 103.8 |
| C-H | [CH2]CC1CC1N=Cc1cccc(C(C)(C)C)c1OC(F)(F)F + [H] | 101.8 |
| C-H | [CH2]C(C)(C)c1cccc(C=NC2CC2CC)c1OC(F)(F)F + [H] | 101.2 |
| C-C | [CH2]C + CC(C)(C)c1cccc(C=NC2[CH]C2)c1OC(F)(F)F | 98.9 |
| C-H | CCC1CC1N=[C]c1cccc(C(C)(C)C)c1OC(F)(F)F + [H] | 98.6 |
| C-H | C[CH]C1CC1N=Cc1cccc(C(C)(C)C)c1OC(F)(F)F + [H] | 96.5 |
| C-C | CCC1CC1N=Cc1ccc[c]c1OC(F)(F)F + C[C](C)C | 95.8 |
| C-H | CCC1C[C]1N=Cc1cccc(C(C)(C)C)c1OC(F)(F)F + [H] | 95.3 |
| C-N | CCC1[CH]C1 + CC(C)(C)c1cccc(C=[N])c1OC(F)(F)F | 89.0 |
| C-C | [CH3] + [CH2]C1CC1N=Cc1cccc(C(C)(C)C)c1OC(F)(F)F | 87.8 |
| C-C | CCC1CC1N=Cc1cccc([C](C)C)c1OC(F)(F)F + [CH3] | 73.7 |
| C-O | CCC1CC1N=Cc1cccc(C(C)(C)C)c1[O] + F[C](F)F | 73.4 |

**CC(C)c1csc(CC(O)c2ccccn2)c1 (±0.6 kcal/mol)**

| bond | radicals formed | bond dissociation enthalpy (kcal/mol) |
| --- | --- | --- |
| C-H | CC(C)c1[c]sc(CC(O)c2ccccn2)c1 + [H] | 117.2 |
| C-H | CC(C)c1[c]c(CC(O)c2ccccn2)sc1 + [H] | 115.0 |
| C-H | CC(C)c1csc(CC(O)c2cc[c]cn2)c1 + [H] | 113.9 |
| C-H | CC(C)c1csc(CC(O)c2[c]cccn2)c1 + [H] | 113.6 |
| C-H | CC(C)c1csc(CC(O)c2c[c]ccn2)c1 + [H] | 112.3 |
| C-C | CC(C)c1c[c]sc1 + [CH2]C(O)c1ccccn1 | 111.1 |
| O-H | CC(C)c1csc(CC([O])c2ccccn2)c1 + [H] | 109.6 |
| C-H | CC(C)c1csc(CC(O)c2ccc[c]n2)c1 + [H] | 108.1 |
| C-C | C[CH]C + OC(Cc1c[c]cs1)c1ccccn1 | 104.2 |
| C-H | [CH2]C(C)c1csc(CC(O)c2ccccn2)c1 + [H] | 101.9 |
| C-C | CC(C)c1csc(C[CH]O)c1 + [c]1ccccn1 | 98.9 |
| C-H | CC(C)c1csc([CH]C(O)c2ccccn2)c1 + [H] | 87.9 |
| C-O | CC(C)c1csc(C[CH]c2ccccn2)c1 + [OH] | 87.9 |
| C-H | C[C](C)c1csc(CC(O)c2ccccn2)c1 + [H] | 86.6 |
| C-H | CC(C)c1csc(C[C](O)c2ccccn2)c1 + [H] | 81.2 |
| C-C | [CH3] + C[CH]c1csc(CC(O)c2ccccn2)c1 | 77.6 |
| C-C | [CH2]c1cc(C(C)C)cs1 + O[CH]c1ccccn1 | 58.7 |